Conformers (computed, isolated molecules, atoms numbered as in the SMILES, hydrogens last, from a machine-learned potential, ±0.4 kJ/mol)

**C[Si](C)(C)[C@@H]1CCC[C@@H](C(=O)O[C@H]2CC[C@@H]3COCN[C@H]3N2)C1**

conformer: shape | ΔE (kJ/mol)
1: C1-Si2-C5-C6 -169°; C8-C9-C10-O11 27°; C9-C10-O12-C13 -173°; C10-O12-C13-C14 82° | 0.00
2: C1-Si2-C5-C6 -50°; C8-C9-C10-O11 110°; C9-C10-O12-C13 170°; C10-O12-C13-C14 147° | 0.58
3: C1-Si2-C5-C6 170°; C8-C9-C10-O11 10°; C9-C10-O12-C13 -176°; C10-O12-C13-C14 80° | 3.00
4: C1-Si2-C5-C6 44°; C8-C9-C10-O11 18°; C9-C10-O12-C13 -178°; C10-O12-C13-C14 80° | 4.13
5: C1-Si2-C5-C6 -165°; C8-C9-C10-O11 76°; C9-C10-O12-C13 178°; C10-O12-C13-C14 81° | 6.13

**C[Si](C)(C)[C@@H]1CCC[C@H](C(=O)O[C@@H]2CC[C@@H]3COCN[C@@H]3N2)C1**

1: C1-Si2-C5-C6 64°; C8-C9-C10-O11 102°; C9-C10-O12-C13 176°; C10-O12-C13-C14 -82°; Si2 on C5 equatorial; C10 on C9 equatorial; O12 on C13 axial; C17 on C16 equatorial; N20 on C21 axial; C15 on C16 axial; N22 on C21 equatorial | 0.00
2: C1-Si2-C5-C6 -61°; C8-C9-C10-O11 -13°; C9-C10-O12-C13 176°; C10-O12-C13-C14 -166° | 35.56
3: C1-Si2-C5-C6 -60°; C8-C9-C10-O11 80°; C9-C10-O12-C13 176°; C10-O12-C13-C14 -169°; hydrogen bond N22-H···O11 2.29 Å | 38.66
4: C1-Si2-C5-C6 -174°; C8-C9-C10-O11 106°; C9-C10-O12-C13 177°; C10-O12-C13-C14 -77° | 42.89
5: C1-Si2-C5-C6 -51°; C8-C9-C10-O11 91°; C9-C10-O12-C13 174°; C10-O12-C13-C14 -84° | 43.92

**C[C@@H](CCC#N)OC(=O)CCO**

1: C1-C2-C3-C4 60°; C2-C3-C4-C5 -80°; C1-C2-O7-C8 154°; C2-O7-C8-O9 -1°; O7-C8-C10-C11 173°; hydrogen bond O12-H···O9 2.16 Å | 0.00
2: C1-C2-C3-C4 -63°; C2-C3-C4-C5 -58°; C1-C2-O7-C8 81°; C2-O7-C8-O9 1°; O7-C8-C10-C11 -172°; hydrogen bond O12-H···O9 2.14 Å | 0.18
3: C1-C2-C3-C4 -72°; C2-C3-C4-C5 76°; C1-C2-O7-C8 155°; C2-O7-C8-O9 -2°; O7-C8-C10-C11 169°; hydrogen bond O12-H···O9 2.14 Å | 0.79
4: C1-C2-C3-C4 179°; C2-C3-C4-C5 177°; C1-C2-O7-C8 140°; C2-O7-C8-O9 -2°; O7-C8-C10-C11 -50° | 2.26
5: C1-C2-C3-C4 175°; C2-C3-C4-C5 58°; C1-C2-O7-C8 -67°; C2-O7-C8-O9 -1°; O7-C8-C10-C11 -177°; hydrogen bond O12-H···O9 2.16 Å | 2.92